**Bonds broken and formed (computed, gas phase, 298.15 K, bond dissociation enthalpies in kJ/mol, from a machine-learned potential, ±1.7 kJ/mol)**

O=C=NCBr + hydrogen, [H][H] → CN=C=O + hydrogen bromide, Br
Broken: C-Br in O=C=NCBr 250.6, H-H in hydrogen, [H][H] 435.4
Formed: C-H in CN=C=O 394.7, Br-H in hydrogen bromide, Br 364.7
ΔH = 686.0 - 759.4 = -73.4 kJ/mol